## Reaction enthalpies from bond strengths, calculated (isolated molecules, 298.15 K, bond dissociation enthalpies in kJ/mol, from a machine-learned potential, ±1.9 kJ/mol)

CN=C(CS)OC + N -> NS + CN=C(C)OC; broken S-C in CN=C(CS)OC 279, N-H in N 449; formed S-N in NS 279, C-H in CN=C(C)OC 399; ΔH 728 - 678 = 50 kJ/mol

CN=C(F)CCCl + [H][H] -> C + N=C(F)CCCl; broken C-N in CN=C(F)CCCl 353, H-H in [H][H] 435; formed C-H in C 438, N-H in N=C(F)CCCl 419; ΔH 788 - 857 = -69 kJ/mol